Conformers (computed, gas phase, atoms numbered as in the SMILES, hydrogens last, ±0.1 kcal/mol)

**CN(c1ncncn1)[C@H](CCO)[C@@H](c1ccncc1)c1c[nH]cn1**

| conformer | shape | energy above the lowest (kcal/mol) |
| --- | --- | --- |
| 1 | C1-N2-C3-N4 -4°; C1-N2-C9-C10 -111°; N2-C9-C10-C11 130°; C9-C10-C11-O12 -62°; C10-C11-O12-H35 173° | 0.00 |
| 2 | C1-N2-C3-N4 4°; C1-N2-C9-C10 -126°; N2-C9-C10-C11 40°; C9-C10-C11-O12 56°; C10-C11-O12-H35 -81° | 0.10 |
| 3 | C1-N2-C3-N4 -7°; C1-N2-C9-C10 38°; N2-C9-C10-C11 63°; C9-C10-C11-O12 62°; C10-C11-O12-H35 -175° | 1.09 |
| 4 | C1-N2-C3-N4 178°; C1-N2-C9-C10 64°; N2-C9-C10-C11 142°; C9-C10-C11-O12 -177°; C10-C11-O12-H35 65° | 2.85 |
| 5 | C1-N2-C3-N4 -177°; C1-N2-C9-C10 43°; N2-C9-C10-C11 158°; C9-C10-C11-O12 179°; C10-C11-O12-H35 175° | 3.73 |

**CN(c1ncno1)[C@H]1C[C@H]([C@H](O)c2ccncn2)N1**

| conformer | shape | energy above the lowest (kcal/mol) |
| --- | --- | --- |
| 1 | C1-N2-C3-N4 -179°; C1-N2-C8-C9 -50°; C9-C10-C11-O12 -43°; C10-C11-O12-H29 -107°; C10-C11-C13-C14 -74°; hydrogen bond O12-H···N18 2.00 Å | 0.00 |
| 2 | C1-N2-C3-N4 0°; C1-N2-C8-C9 -49°; C9-C10-C11-O12 -44°; C10-C11-O12-H29 -108°; C10-C11-C13-C14 -74°; hydrogen bond O12-H···N18 2.00 Å | 0.21 |
| 3 | C1-N2-C3-N4 172°; C1-N2-C8-C9 -53°; C9-C10-C11-O12 -156°; C10-C11-O12-H29 -91°; C10-C11-C13-C14 -88°; hydrogen bond O12-H···N18 2.10 Å | 0.50 |
| 4 | C1-N2-C3-N4 -161°; C1-N2-C8-C9 -148°; C9-C10-C11-O12 -45°; C10-C11-O12-H29 -115°; C10-C11-C13-C14 -68°; hydrogen bond O12-H···N18 1.98 Å | 1.84 |

**CN(c1ncno1)[C@H]1C[C@@H]([C@@H](O)c2ccncn2)N1**

| conformer | shape | energy above the lowest (kcal/mol) |
| --- | --- | --- |
| 1 | C1-N2-C3-N4 10°; C1-N2-C8-C9 -56°; C9-C10-C11-O12 58°; C10-C11-O12-H29 36°; C10-C11-C13-C14 -121°; hydrogen bond O12-H···N19 2.11 Å | 0.00 |
| 2 | C1-N2-C3-N4 -5°; C1-N2-C8-C9 -47°; C9-C10-C11-O12 -69°; C10-C11-O12-H29 101°; C10-C11-C13-C14 83°; hydrogen bond O12-H···N18 2.05 Å | 1.33 |
| 3 | C1-N2-C3-N4 10°; C1-N2-C8-C9 -55°; C9-C10-C11-O12 -70°; C10-C11-O12-H29 103°; C10-C11-C13-C14 80°; hydrogen bond O12-H···N18 2.04 Å | 1.36 |
| 4 | C1-N2-C3-N4 -159°; C1-N2-C8-C9 -151°; C9-C10-C11-O12 55°; C10-C11-O12-H29 35°; C10-C11-C13-C14 -122°; hydrogen bond O12-H···N19 2.15 Å | 1.89 |
| 5 | C1-N2-C3-N4 19°; C1-N2-C8-C9 -151°; C9-C10-C11-O12 55°; C10-C11-O12-H29 35°; C10-C11-C13-C14 -120°; hydrogen bond O12-H···N19 2.15 Å | 2.17 |

**CN(c1ncns1)C1(/N=C/c2cncnc2)CCCCC1**

| conformer | shape | energy above the lowest (kcal/mol) |
| --- | --- | --- |
| 1 | C1-N2-C3-N4 4°; C1-N2-C8-N9 -151°; N2-C8-N9-C10 36°; N9-C10-C11-C12 -178°; N2 on C8 equatorial; N9 on C8 axial | 0.00 |
| 2 | C1-N2-C3-N4 176°; C1-N2-C8-N9 -64°; N2-C8-N9-C10 -29°; N9-C10-C11-C12 179°; N2 on C8 equatorial; N9 on C8 axial | 2.32 |
| 3 | C1-N2-C3-N4 -175°; C1-N2-C8-N9 65°; N2-C8-N9-C10 30°; N9-C10-C11-C12 3°; N2 on C8 equatorial; N9 on C8 axial | 2.34 |

**CN(c1ncns1)[C@H]1CC[C@H]2CC[C@H](Br)C[C@H]2O1**

| conformer | shape | energy above the lowest (kcal/mol) |
| --- | --- | --- |
| 1 | C1-N2-C3-N4 -171°; C1-N2-C8-C9 -70°; N2 on C8 equatorial; C12 on C11 axial; C16 on C17 equatorial; C10 on C11 equatorial; Br15 on C14 equatorial; O18 on C17 axial | 0.00 |
| 2 | C1-N2-C3-N4 17°; C1-N2-C8-C9 -47°; N2 on C8 equatorial; C12 on C11 axial; C16 on C17 equatorial; C10 on C11 equatorial; Br15 on C14 equatorial; O18 on C17 axial | 0.16 |
| 3 | C1-N2-C3-N4 -180°; C1-N2-C8-C9 -65°; N2 on C8 equatorial; C12 on C11 axial; C16 on C17 equatorial; C10 on C11 equatorial; Br15 on C14 equatorial; O18 on C17 axial | 0.26 |
| 4 | C1-N2-C3-N4 13°; C1-N2-C8-C9 -67°; N2 on C8 equatorial; C12 on C11 axial; C16 on C17 equatorial; C10 on C11 equatorial; Br15 on C14 equatorial; O18 on C17 axial | 0.59 |
| 5 | C1-N2-C3-N4 -5°; C1-N2-C8-C9 21°; N2 on C8 equatorial; C12 on C11 axial; C16 on C17 equatorial; C10 on C11 equatorial; Br15 on C14 equatorial; O18 on C17 axial | 1.43 |

**CN(c1ncns1)[C@H]1CC[C@H]2CC[C@H](Br)C[C@@H]2O1**

| conformer | shape | energy above the lowest (kcal/mol) |
| --- | --- | --- |
| 1 | C1-N2-C3-N4 -12°; C1-N2-C8-C9 38°; N2 on C8 axial; C12 on C11 equatorial; C16 on C17 equatorial; C10 on C11 equatorial; Br15 on C14 equatorial; O18 on C17 equatorial | 0.00 |
| 2 | C1-N2-C3-N4 -175°; C1-N2-C8-C9 179°; N2 on C8 axial; C12 on C11 equatorial; C16 on C17 equatorial; C10 on C11 equatorial; Br15 on C14 equatorial; O18 on C17 equatorial | 2.65 |
| 3 | C1-N2-C3-N4 -174°; C1-N2-C8-C9 -178°; N2 on C8 axial; C12 on C11 equatorial; C16 on C17 equatorial; C10 on C11 equatorial; Br15 on C14 equatorial; O18 on C17 equatorial | 2.66 |
| 4 | C1-N2-C3-N4 -174°; C1-N2-C8-C9 -176°; N2 on C8 axial; C12 on C11 equatorial; C16 on C17 equatorial; C10 on C11 equatorial; Br15 on C14 equatorial; O18 on C17 equatorial | 2.83 |